## Conformers (calculated, isolated molecules, atoms numbered as in the SMILES, hydrogens last, ±0.1 kcal/mol)

### CCc1ccccc1C(F)F

conformer: shape, relative energy (kcal/mol)
1: C1-C2-C3-C4 -81°; C7-C8-C9-F10 -116°, 0.00
2: C1-C2-C3-C4 -11°; C7-C8-C9-F10 -126°, 0.93

### C=Cc1conc1S(=O)(=O)Nc1nnon1

1: C1-C2-C3-C4 -178°; N6-C7-S8-O9 104°; C7-S8-N11-C12 -66°; S8-N11-C12-N13 167°, 0.00
2: C1-C2-C3-C4 -26°; N6-C7-S8-O9 87°; C7-S8-N11-C12 -61°; S8-N11-C12-N13 -2°, 0.30
3: C1-C2-C3-C4 -171°; N6-C7-S8-O9 -121°; C7-S8-N11-C12 -64°; S8-N11-C12-N13 -8°, 0.41

### c1coc(-c2nccc(-c3ccncc3)n2)c1

1: O3-C4-C5-N6 180°; C8-C9-C10-C11 19°, 0.00
2: O3-C4-C5-N6 -2°; C8-C9-C10-C11 -22°, 0.35

### O[C@H](c1ccc(C(F)F)[nH]1)[C@H]1CCCCSC1

1: H18-O1-C2-C3 114°; O1-C2-C3-C4 178°; C5-C6-C7-F8 118°; O1-C2-C11-C12 -67°, 0.00
2: H18-O1-C2-C3 -58°; O1-C2-C3-C4 128°; C5-C6-C7-F8 116°; O1-C2-C11-C12 172°, 0.10
3: H18-O1-C2-C3 -44°; O1-C2-C3-C4 -43°; C5-C6-C7-F8 121°; O1-C2-C11-C12 174°, 1.39
4: H18-O1-C2-C3 -44°; O1-C2-C3-C4 -45°; C5-C6-C7-F8 -123°; O1-C2-C11-C12 178°, 2.83